Conformers (calculated, isolated molecules, atoms numbered as in the SMILES, hydrogens last, machine-learned potential, ±0.004 eV)

O=C(O)c1scc(/C(=N/O)NC[C@]23CCO[C@H]2CC3)c1B(O)O

{"conformer": "1", "shape": "O1-C2-O3-H24 0°; O1-C2-C4-S5 172°; C6-C7-C8-N9 -49°; C8-N9-O10-H26 177°; C7-C8-N11-C12 -41°", "energy_above_the_lowest_ev": 0.000}
{"conformer": "2", "shape": "O1-C2-O3-H24 0°; O1-C2-C4-S5 176°; C6-C7-C8-N9 -42°; C8-N9-O10-H26 175°; C7-C8-N11-C12 -52°", "energy_above_the_lowest_ev": 0.139}
{"conformer": "3", "shape": "O1-C2-O3-H24 1°; O1-C2-C4-S5 -2°; C6-C7-C8-N9 151°; C8-N9-O10-H26 -177°; C7-C8-N11-C12 141°", "energy_above_the_lowest_ev": 0.210}
{"conformer": "4", "shape": "O1-C2-O3-H24 0°; O1-C2-C4-S5 3°; C6-C7-C8-N9 -146°; C8-N9-O10-H26 -177°; C7-C8-N11-C12 155°", "energy_above_the_lowest_ev": 0.241}
{"conformer": "5", "shape": "O1-C2-O3-H24 0°; O1-C2-C4-S5 173°; C6-C7-C8-N9 159°; C8-N9-O10-H26 179°; C7-C8-N11-C12 141°", "energy_above_the_lowest_ev": 0.356}

O=C(O)c1scc(/C(=N\O)NC[C@]23CCO[C@H]2CC3)c1B(O)O

{"conformer": "1", "shape": "O1-C2-O3-H24 1°; O1-C2-C4-S5 -167°; C6-C7-C8-N9 -89°; C8-N9-O10-H26 179°; C7-C8-N11-C12 167°; hydrogen bond O22-H···O1 1.76 Å; hydrogen bond O23-H···N9 2.21 Å", "energy_above_the_lowest_ev": 0.000}
{"conformer": "2", "shape": "O1-C2-O3-H24 -2°; O1-C2-C4-S5 -9°; C6-C7-C8-N9 -130°; C8-N9-O10-H26 -177°; C7-C8-N11-C12 174°", "energy_above_the_lowest_ev": 0.066}
{"conformer": "3", "shape": "O1-C2-O3-H24 1°; O1-C2-C4-S5 5°; C6-C7-C8-N9 32°; C8-N9-O10-H26 175°; C7-C8-N11-C12 180°", "energy_above_the_lowest_ev": 0.100}
{"conformer": "4", "shape": "O1-C2-O3-H24 1°; O1-C2-C4-S5 -163°; C6-C7-C8-N9 113°; C8-N9-O10-H26 -169°; C7-C8-N11-C12 -172°; hydrogen bond O23-H···O10 1.87 Å", "energy_above_the_lowest_ev": 0.127}
{"conformer": "5", "shape": "O1-C2-O3-H24 0°; O1-C2-C4-S5 179°; C6-C7-C8-N9 -33°; C8-N9-O10-H26 -174°; C7-C8-N11-C12 -177°", "energy_above_the_lowest_ev": 0.205}

C=C[C@H](F)O/C=C/c1ccc(C#N)cc1

{"conformer": "1", "shape": "C1-C2-C3-F4 -116°; C2-C3-O5-C6 -167°; C3-O5-C6-C7 -13°; C6-C7-C8-C9 -25°", "energy_above_the_lowest_ev": 0.000}
{"conformer": "2", "shape": "C1-C2-C3-F4 -7°; C2-C3-O5-C6 -169°; C3-O5-C6-C7 -180°; C6-C7-C8-C9 162°", "energy_above_the_lowest_ev": 0.029}
{"conformer": "3", "shape": "C1-C2-C3-F4 -7°; C2-C3-O5-C6 56°; C3-O5-C6-C7 -171°; C6-C7-C8-C9 -164°", "energy_above_the_lowest_ev": 0.032}
{"conformer": "4", "shape": "C1-C2-C3-F4 130°; C2-C3-O5-C6 -171°; C3-O5-C6-C7 178°; C6-C7-C8-C9 -17°", "energy_above_the_lowest_ev": 0.034}
{"conformer": "5", "shape": "C1-C2-C3-F4 141°; C2-C3-O5-C6 64°; C3-O5-C6-C7 -179°; C6-C7-C8-C9 161°", "energy_above_the_lowest_ev": 0.053}

CC[C@]1(C(F)F)CCc2c(noc2CN)N1

{"conformer": "1", "shape": "C1-C2-C3-C4 175°; C2-C3-C4-F5 -65°; O12-C13-C14-N15 64°; C13-C14-N15-H29 -60°", "energy_above_the_lowest_ev": 0.000}
{"conformer": "2", "shape": "C1-C2-C3-C4 -62°; C2-C3-C4-F5 -49°; O12-C13-C14-N15 67°; C13-C14-N15-H29 57°", "energy_above_the_lowest_ev": 0.017}
{"conformer": "3", "shape": "C1-C2-C3-C4 175°; C2-C3-C4-F5 53°; O12-C13-C14-N15 -147°; C13-C14-N15-H29 70°", "energy_above_the_lowest_ev": 0.020}
{"conformer": "4", "shape": "C1-C2-C3-C4 72°; C2-C3-C4-F5 -63°; O12-C13-C14-N15 -141°; C13-C14-N15-H29 -174°", "energy_above_the_lowest_ev": 0.033}
{"conformer": "5", "shape": "C1-C2-C3-C4 57°; C2-C3-C4-F5 45°; O12-C13-C14-N15 -68°; C13-C14-N15-H29 -58°", "energy_above_the_lowest_ev": 0.034}

C=C/C=C(/OC(C)=O)C(=O)Cc1ccccc1

{"conformer": "1", "shape": "C1-C2-C3-C4 -179°; C3-C4-O5-C6 -62°; C4-O5-C6-C7 -177°; C3-C4-C9-O10 -5°; C4-C9-C11-C12 -65°", "energy_above_the_lowest_ev": 0.000}
{"conformer": "2", "shape": "C1-C2-C3-C4 179°; C3-C4-O5-C6 -123°; C4-O5-C6-C7 178°; C3-C4-C9-O10 27°; C4-C9-C11-C12 72°", "energy_above_the_lowest_ev": 0.018}
{"conformer": "3", "shape": "C1-C2-C3-C4 176°; C3-C4-O5-C6 130°; C4-O5-C6-C7 170°; C3-C4-C9-O10 143°; C4-C9-C11-C12 112°", "energy_above_the_lowest_ev": 0.068}
{"conformer": "4", "shape": "C1-C2-C3-C4 -179°; C3-C4-O5-C6 -127°; C4-O5-C6-C7 -170°; C3-C4-C9-O10 -148°; C4-C9-C11-C12 147°", "energy_above_the_lowest_ev": 0.097}

C=C/C=C(\OC(C)=O)C(=O)Cc1ccccc1

{"conformer": "1", "shape": "C1-C2-C3-C4 -179°; C3-C4-O5-C6 120°; C4-O5-C6-C7 166°; C3-C4-C9-O10 172°; C4-C9-C11-C12 -62°", "energy_above_the_lowest_ev": 0.000}
{"conformer": "2", "shape": "C1-C2-C3-C4 -179°; C3-C4-O5-C6 -121°; C4-O5-C6-C7 -166°; C3-C4-C9-O10 -169°; C4-C9-C11-C12 -79°", "energy_above_the_lowest_ev": 0.015}
{"conformer": "3", "shape": "C1-C2-C3-C4 178°; C3-C4-O5-C6 121°; C4-O5-C6-C7 166°; C3-C4-C9-O10 168°; C4-C9-C11-C12 76°", "energy_above_the_lowest_ev": 0.015}
{"conformer": "4", "shape": "C1-C2-C3-C4 -179°; C3-C4-O5-C6 112°; C4-O5-C6-C7 -180°; C3-C4-C9-O10 -5°; C4-C9-C11-C12 -57°", "energy_above_the_lowest_ev": 0.052}